# Vibrations, calculated (gas phase, harmonic)

## Cc1ccc(C/N=C\CC#N)cc1, C11H12N2

Vibrational wavenumbers, cm⁻¹: 18, 26, 29, 37, 102, 149, 159, 253, 288, 346, 353, 378, 411, 414, 480, 515, 547, 625, 650, 712, 737, 805, 818, 857, 865, 957, 965, 973, 989, 993, 1009, 1022, 1041, 1065, 1068, 1131, 1203, 1221, 1232, 1238, 1252, 1304, 1321, 1341, 1364, 1411, 1419, 1442, 1447, 1497, 1502, 1514, 1554, 1622, 1665, 1704, 2302, 3018, 3040, 3054, 3087, 3098, 3108, 3129, 3130, 3162, 3172, 3182, 3192
Zero-point energy: 536.6 kJ/mol
Entropy at 298.15 K (vibrations below 60 cm^-1 counted as 60): 473.9 J/(mol K)
Rotational constants (GHz): 1.347, 0.428, 0.374

## Cc1ccc(C/N=C\CCO)cc1, C11H15NO

Vibrational wavenumbers, cm⁻¹: 17, 27, 45, 65, 89, 120, 180, 239, 257, 310, 338, 383, 391, 415, 431, 468, 508, 568, 604, 650, 718, 768, 820, 834, 853, 855, 889, 937, 961, 988, 993, 1000, 1018, 1026, 1043, 1065, 1087, 1121, 1132, 1199, 1202, 1228, 1239, 1241, 1252, 1323, 1339, 1345, 1377, 1388, 1414, 1417, 1425, 1446, 1486, 1495, 1501, 1504, 1516, 1554, 1625, 1666, 1711, 3015, 3033, 3038, 3053, 3079, 3083, 3104, 3108, 3125, 3127, 3168, 3170, 3187, 3195, 3800
Zero-point energy: 630.4 kJ/mol
Entropy at 298.15 K (vibrations below 60 cm^-1 counted as 60): 482.0 J/(mol K)
Rotational constants (GHz): 1.649, 0.419, 0.366

## Cl/C=N/CCc1ccccc1, C9H10ClN

Vibrational wavenumbers, cm⁻¹: 29, 43, 87, 122, 180, 261, 311, 353, 407, 412, 476, 505, 582, 629, 713, 766, 783, 856, 863, 887, 913, 929, 986, 989, 1006, 1019, 1048, 1052, 1072, 1109, 1173, 1200, 1214, 1232, 1253, 1328, 1334, 1361, 1366, 1380, 1486, 1488, 1508, 1534, 1632, 1654, 1684, 2997, 3052, 3096, 3104, 3106, 3165, 3177, 3186, 3196, 3207
Zero-point energy: 445.6 kJ/mol
Entropy at 298.15 K (vibrations below 60 cm^-1 counted as 60): 422.8 J/(mol K)
Rotational constants (GHz): 1.404, 0.635, 0.496

## Cl/C=N\CCc1ccccc1, C9H10ClN

Vibrational wavenumbers, cm⁻¹: 31, 45, 76, 112, 218, 271, 320, 358, 411, 490, 524, 547, 597, 629, 710, 744, 766, 783, 858, 866, 873, 925, 984, 987, 1004, 1019, 1031, 1051, 1064, 1109, 1172, 1199, 1216, 1234, 1263, 1328, 1333, 1359, 1370, 1383, 1485, 1490, 1510, 1534, 1633, 1655, 1704, 3040, 3051, 3099, 3106, 3166, 3174, 3186, 3195, 3197, 3207
Zero-point energy: 446.8 kJ/mol
Entropy at 298.15 K (vibrations below 60 cm^-1 counted as 60): 419.3 J/(mol K)
Rotational constants (GHz): 1.374, 0.769, 0.645

## ClC/C=N\CCl, C3H5Cl2N

Vibrational wavenumbers, cm⁻¹: 55, 89, 190, 217, 344, 458, 590, 710, 802, 828, 968, 996, 1003, 1086, 1198, 1227, 1281, 1329, 1406, 1462, 1514, 1711, 3071, 3096, 3134, 3161, 3173
Zero-point energy: 209.9 kJ/mol
Entropy at 298.15 K (vibrations below 60 cm^-1 counted as 60): 355.7 J/(mol K)
Rotational constants (GHz): 5.222, 1.013, 0.895